Distorted molecules, calculated positions (Å) and forces (eV/Å, ±0.009). Atoms in the order of the SMILES, hydrogens last

## C=C(C)[C@H]1[C@@H]2[C@H](CCO)[C@H]12

Energy above the relaxed shape: 0.18 eV

atom x y z Fx Fy Fz
C1 0.59 -2.74 -1.17 0.00 0.02 0.00
C2 0.29 -1.50 -1.55 0.01 -0.02 0.01
C3 -0.09 -1.15 -2.96 -0.01 -0.02 0.00
C4 0.29 -0.35 -0.60 -0.03 0.00 0.03
C5 -0.19 -0.58 0.81 0.03 0.00 -0.03
C6 0.56 0.51 1.52 0.00 -0.02 0.01
C7 0.28 1.98 1.31 0.01 0.00 0.03
C8 -1.08 2.39 1.86 -0.01 0.09 -0.01
O9 -2.14 1.86 1.09 -0.88 4.98 0.75
C10 1.27 -0.35 0.54 -0.02 0.01 0.00
H11 0.86 -2.98 -0.15 0.00 0.00 0.00
H12 0.58 -3.55 -1.88 0.00 -0.01 -0.01
H13 -0.07 -2.03 -3.60 0.00 0.01 0.00
H14 -1.09 -0.71 -2.99 0.01 0.00 -0.01
H15 0.60 -0.41 -3.37 0.01 0.01 0.00
H16 0.05 0.61 -1.06 0.01 0.00 -0.01
H17 -0.63 -1.48 1.19 0.00 0.02 0.00
H18 0.78 0.27 2.56 0.00 0.01 -0.01
H19 0.32 2.24 0.25 0.00 0.00 -0.01
H20 1.06 2.56 1.81 -0.03 -0.01 -0.02
H21 -1.19 3.47 1.83 0.01 0.00 0.01
H22 -1.16 2.08 2.90 0.00 0.00 0.00
H23 -1.97 1.00 0.97 0.91 -5.06 -0.75
H24 2.07 -1.05 0.69 0.01 0.00 0.00

Bond to hydrogen, length, relaxed length, force on H away from its neighbour:
C1–H11 1.08 1.08 0.00
C1–H12 1.08 1.08 0.01
C3–H13 1.09 1.09 -0.01
C3–H14 1.09 1.09 -0.01
C3–H15 1.09 1.09 0.01
C4–H16 1.09 1.09 0.00
C5–H17 1.07 1.07 -0.02
C6–H18 1.09 1.09 -0.01
C7–H19 1.09 1.09 0.01
C7–H20 1.09 1.09 -0.04
C8–H21 1.09 1.09 0.00
C8–H22 1.09 1.09 0.00
O9–H23 0.88 0.96 5.19
C10–H24 1.07 1.07 0.01

## C(/C=C\c1cccs1)=C/C=C/Oc1ccccc1

Energy above the relaxed shape: 2.05 eV

atom x y z Fx Fy Fz
C1 0.21 -0.53 1.91 1.78 5.90 -3.27
C2 -0.44 -1.70 1.98 -3.34 -0.70 -3.76
C3 -0.30 -2.70 2.80 0.09 -2.42 3.03
C4 0.52 -2.83 3.97 1.73 1.30 0.57
C5 0.51 -3.77 4.95 -4.07 -3.98 -1.60
C6 1.43 -3.76 5.98 1.41 2.66 -0.98
C7 2.26 -2.66 5.80 0.27 0.42 -0.32
S8 1.81 -1.73 4.33 0.80 -0.79 1.74
C9 0.21 0.45 0.85 -0.55 -2.34 2.87
C10 -0.57 0.29 -0.31 0.53 2.30 -2.15
C11 -0.54 1.29 -1.26 -1.89 -3.87 0.63
O12 -1.32 1.20 -2.37 -1.42 -1.26 0.46
C13 -0.99 1.87 -3.47 2.76 1.97 -0.75
C14 -1.95 2.36 -4.35 0.05 -0.55 1.34
C15 -1.60 3.12 -5.42 -2.11 -1.20 -1.28
C16 -0.31 3.30 -5.76 1.30 2.38 -1.98
C17 0.65 2.92 -4.90 2.90 -0.99 2.14
C18 0.40 2.21 -3.70 -3.68 0.19 -2.12
H19 0.83 -0.11 2.62 1.13 -0.15 2.00
H20 -1.23 -1.80 1.15 1.04 -0.26 1.20
H21 -0.94 -3.55 2.80 -0.82 -0.62 -0.72
H22 -0.27 -4.65 4.81 1.67 1.91 0.57
H23 1.51 -4.46 6.76 0.05 -0.69 0.78
H24 3.14 -2.34 6.40 -0.86 -0.20 -0.58
H25 0.77 1.38 1.04 -0.31 -0.62 -0.33
H26 -1.15 -0.56 -0.55 -0.27 -0.72 0.07
H27 -0.12 2.18 -1.15 1.97 3.15 0.56
H28 -2.98 2.17 -4.15 -0.57 -0.22 0.16
H29 -2.38 3.30 -6.17 0.06 0.56 0.31
H30 -0.05 3.93 -6.66 -0.22 -0.91 0.90
H31 1.73 3.10 -5.03 -0.75 0.14 -0.46
H32 1.14 1.82 -3.09 1.30 -0.41 0.96

Bond to hydrogen, length, relaxed length, force on H away from its neighbour:
C1–H19 1.03 1.08 1.99
C2–H20 1.15 1.08 -1.56
C3–H21 1.06 1.08 0.99
C5–H22 1.18 1.08 -2.59
C6–H23 1.05 1.08 1.04
C7–H24 1.11 1.08 -1.05
C9–H25 1.10 1.08 -0.74
C10–H26 1.06 1.08 0.71
C11–H27 0.99 1.08 3.73
C14–H28 1.07 1.07 0.62
C15–H29 1.10 1.08 -0.16
C16–H30 1.13 1.08 -1.28
C17–H31 1.10 1.08 -0.66
C18–H32 1.04 1.08 1.65